**Torsional energies of O=C1C=CC(=O)C(C(F)F)=C1, calculated (gas phase, the rest relaxed at each angle, atoms numbered as in the SMILES, hydrogens last, from a machine-learned potential, ±0.004 eV)**

{"c5_c7_c8_f9_angle_degrees": -150, "torsional_energy_ev": 0.015}
{"c5_c7_c8_f9_angle_degrees": -120, "torsional_energy_ev": 0.042}
{"c5_c7_c8_f9_angle_degrees": -90, "torsional_energy_ev": 0.011}
{"c5_c7_c8_f9_angle_degrees": -60, "torsional_energy_ev": 0.020}
{"c5_c7_c8_f9_angle_degrees": -30, "torsional_energy_ev": 0.166}
{"c5_c7_c8_f9_angle_degrees": 0, "torsional_energy_ev": 0.275}
{"c5_c7_c8_f9_angle_degrees": 30, "torsional_energy_ev": 0.166}
{"c5_c7_c8_f9_angle_degrees": 60, "torsional_energy_ev": 0.020}
{"c5_c7_c8_f9_angle_degrees": 90, "torsional_energy_ev": 0.011}
{"c5_c7_c8_f9_angle_degrees": 120, "torsional_energy_ev": 0.042}
{"c5_c7_c8_f9_angle_degrees": 150, "torsional_energy_ev": 0.015}
{"c5_c7_c8_f9_angle_degrees": 180, "torsional_energy_ev": 0.014}